**Computed enthalpies of homolysis (isolated molecules, 298.15 K, ±0.6 kcal/mol)**

CC(=O)C1CCC(S(C)=O)CC1

| bond | radicals formed | enthalpy of homolysis (kcal/mol) |
| --- | --- | --- |
| C-H | [CH2]S(=O)C1CCC(C(C)=O)CC1 + [H] | 100.2 |
| C-H | CC(=O)C1[CH]CC(S(C)=O)CC1 + [H] | 99.7 |
| C-H | CC(=O)C1C[CH]C(S(C)=O)CC1 + [H] | 96.7 |
| C-H | CC(=O)C1CC[C](S(C)=O)CC1 + [H] | 96.4 |
| C-H | [CH2]C(=O)C1CCC(S(C)=O)CC1 + [H] | 96.0 |
| C-H | CC(=O)[C]1CCC(S(C)=O)CC1 + [H] | 89.7 |
| C-C | [CH3] + CS(=O)C1CCC([C]=O)CC1 | 84.3 |
| C-C | C[C]=O + CS(=O)C1CC[CH]CC1 | 82.7 |
| C-S | CC(=O)C1CC[CH]CC1 + C[S]=O | 53.9 |
| C-S | CC(=O)C1CCC([S]=O)CC1 + [CH3] | 53.8 |

CC(=O)C1CCC(c2ccccc2)CC1

| bond | radicals formed | enthalpy of homolysis (kcal/mol) |
| --- | --- | --- |
| C-H | CC(=O)C1CCC(c2cc[c]cc2)CC1 + [H] | 112.9 |
| C-H | CC(=O)C1CCC(c2c[c]ccc2)CC1 + [H] | 112.4 |
| C-H | CC(=O)C1CCC(c2[c]cccc2)CC1 + [H] | 111.8 |
| C-C | CC(=O)C1CC[CH]CC1 + [c]1ccccc1 | 102.1 |
| C-H | CC(=O)C1C[CH]C(c2ccccc2)CC1 + [H] | 98.8 |
| C-H | CC(=O)C1[CH]CC(c2ccccc2)CC1 + [H] | 98.8 |
| C-H | [CH2]C(=O)C1CCC(c2ccccc2)CC1 + [H] | 96.0 |
| C-H | CC(=O)[C]1CCC(c2ccccc2)CC1 + [H] | 88.9 |
| C-H | CC(=O)C1CC[C](c2ccccc2)CC1 + [H] | 88.8 |
| C-C | [CH3] + O=[C]C1CCC(c2ccccc2)CC1 | 83.9 |
| C-C | C[C]=O + [CH]1CCC(c2ccccc2)CC1 | 82.4 |

CC(=O)CC1CCCCC1

| bond | radicals formed | enthalpy of homolysis (kcal/mol) |
| --- | --- | --- |
| C-H | CC(=O)CC1[CH]CCCC1 + [H] | 99.2 |
| C-H | CC(=O)CC1CC[CH]CC1 + [H] | 99.0 |
| C-H | CC(=O)CC1C[CH]CCC1 + [H] | 99.0 |
| C-H | CC(=O)C[C]1CCCCC1 + [H] | 97.2 |
| C-H | [CH2]C(=O)CC1CCCCC1 + [H] | 96.4 |
| C-H | CC(=O)[CH]C1CCCCC1 + [H] | 91.9 |
| C-C | [CH3] + O=[C]CC1CCCCC1 | 84.3 |
| C-C | C[C]=O + [CH2]C1CCCCC1 | 83.9 |
| C-C | [CH2]C(C)=O + [CH]1CCCCC1 | 83.7 |

CC(=O)NC1CCC(C(=O)O)CC1

| bond | radicals formed | enthalpy of homolysis (kcal/mol) |
| --- | --- | --- |
| O-H | CC(=O)NC1CCC(C([O])=O)CC1 + [H] | 109.6 |
| C-O | CC(=O)NC1CCC([C]=O)CC1 + [OH] | 109.2 |
| N-H | CC(=O)[N]C1CCC(C(=O)O)CC1 + [H] | 107.3 |
| C-H | CC(=O)NC1[CH]CC(C(=O)O)CC1 + [H] | 100.2 |
| C-H | CC(=O)NC1C[CH]C(C(=O)O)CC1 + [H] | 100.0 |
| C-H | [CH2]C(=O)NC1CCC(C(=O)O)CC1 + [H] | 98.5 |
| C-N | C[C]=O + [NH]C1CCC(C(=O)O)CC1 | 96.9 |
| C-N | CC([NH])=O + O=C(O)C1CC[CH]CC1 | 96.6 |
| C-H | CC(=O)N[C]1CCC(C(=O)O)CC1 + [H] | 95.3 |
| C-C | CC(=O)NC1CC[CH]CC1 + O=[C]O | 91.9 |
| C-H | CC(=O)NC1CC[C](C(=O)O)CC1 + [H] | 91.0 |
| C-C | [CH3] + O=[C]NC1CCC(C(=O)O)CC1 | 88.3 |

CC(=O)NC1CCC(C(C)(C)C)CC1

| bond | radicals formed | enthalpy of homolysis (kcal/mol) |
| --- | --- | --- |
| N-H | CC(=O)[N]C1CCC(C(C)(C)C)CC1 + [H] | 107.1 |
| C-H | [CH2]C(C)(C)C1CCC(NC(C)=O)CC1 + [H] | 101.6 |
| C-H | CC(=O)NC1[CH]CC(C(C)(C)C)CC1 + [H] | 99.3 |
| C-H | [CH2]C(=O)NC1CCC(C(C)(C)C)CC1 + [H] | 98.4 |
| C-H | CC(=O)NC1C[CH]C(C(C)(C)C)CC1 + [H] | 98.1 |
| C-H | CC(=O)NC1CC[C](C(C)(C)C)CC1 + [H] | 97.5 |
| C-N | C[C]=O + CC(C)(C)C1CCC([NH])CC1 | 97.1 |
| C-N | CC([NH])=O + CC(C)(C)C1CC[CH]CC1 | 96.8 |
| C-H | CC(=O)N[C]1CCC(C(C)(C)C)CC1 + [H] | 95.3 |
| C-C | [CH3] + CC(C)(C)C1CCC(N[C]=O)CC1 | 87.9 |
| C-C | C[C](C)C1CCC(NC(C)=O)CC1 + [CH3] | 85.6 |
| C-C | CC(=O)NC1CC[CH]CC1 + C[C](C)C | 83.3 |

CC(=O)NC1CCC(C(N)=O)CC1

| bond | radicals formed | enthalpy of homolysis (kcal/mol) |
| --- | --- | --- |
| N-H | CC(=O)NC1CCC(C([NH])=O)CC1 + [H] | 111.8 |
| N-H | CC(=O)[N]C1CCC(C(N)=O)CC1 + [H] | 107.1 |
| C-H | CC(=O)NC1[CH]CC(C(N)=O)CC1 + [H] | 99.3 |
| C-H | [CH2]C(=O)NC1CCC(C(N)=O)CC1 + [H] | 98.8 |
| C-N | CC(=O)NC1CCC([C]=O)CC1 + [NH2] | 98.2 |
| C-H | CC(=O)NC1C[CH]C(C(N)=O)CC1 + [H] | 98.2 |
| C-N | C[C]=O + [NH]C1CCC(C(N)=O)CC1 | 96.6 |
| C-N | CC([NH])=O + NC(=O)C1CC[CH]CC1 | 96.5 |
| C-H | CC(=O)N[C]1CCC(C(N)=O)CC1 + [H] | 95.6 |
| C-H | CC(=O)NC1CC[C](C(N)=O)CC1 + [H] | 92.1 |
| C-C | [CH3] + NC(=O)C1CCC(N[C]=O)CC1 | 88.1 |
| C-C | CC(=O)NC1CC[CH]CC1 + N[C]=O | 86.2 |